Calculated positions (Å) and forces (meV/Å, ±9), distorted molecules. Atoms in the order of the SMILES, hydrogens last

CC#CC/N=C\Cl

Energy above the relaxed shape: 2501 meV

C1: at (-1.424, 2.438, 0.344); force (-6435, -9179, 4326)
C2: at (-0.655, 1.303, 0.031); force (4482, -2586, -2047)
C3: at (0.214, 0.484, -0.318); force (-2070, 1889, 926)
C4: at (1.175, -0.480, -0.813); force (1749, -1765, -2635)
N5: at (1.548, -1.585, 0.159); force (3942, 6897, -1454)
C6: at (0.848, -2.516, 0.282); force (-2996, -6560, 3322)
Cl7: at (-0.625, -2.835, -0.464); force (-1994, -298, -1280)
H8: at (-1.521, 2.279, 1.563); force (-118, 145, -2205)
H9: at (-2.507, 2.086, 0.092); force (1609, 2097, -79)
H10: at (-1.062, 3.293, 0.451); force (2835, 7635, -895)
H11: at (0.770, -1.008, -1.814); force (639, 1171, 2156)
H12: at (2.195, -0.012, -1.166); force (-2089, -566, 983)
H13: at (0.979, -3.329, 1.072); force (447, 1119, -1119)

Cc1ccc(/C=C\[C@@H](S)C=O)cc1

Energy above the relaxed shape: 1388 meV

C1: at (4.098, 0.053, 0.159); force (0, -36, -6)
C2: at (2.646, 0.289, -0.142); force (-4, 38, 2)
C3: at (2.167, 1.568, -0.426); force (44, -17, 7)
C4: at (0.821, 1.784, -0.683); force (-38, 8, -10)
C5: at (-0.099, 0.732, -0.645); force (20, -23, -25)
C6: at (-1.513, 1.024, -0.913); force (-20, -55, 80)
C7: at (-2.595, 0.476, -0.340); force (-40, -195, -211)
C8: at (-2.582, -0.563, 0.740); force (2006, 1485, 1620)
S9: at (-3.846, -0.089, 1.967); force (86, -244, -195)
C10: at (-2.773, -1.906, 0.279); force (-10822, 5881, -3846)
O11: at (-2.274, -2.893, 0.264); force (6370, -8175, 1008)
C12: at (0.384, -0.556, -0.386); force (38, 59, 22)
C13: at (1.734, -0.766, -0.137); force (-47, -18, -7)
H14: at (4.256, -0.071, 1.231); force (-2, 4, 6)
H15: at (4.709, 0.889, -0.174); force (4, 13, -7)
H16: at (4.458, -0.851, -0.331); force (-5, 10, 4)
H17: at (2.857, 2.401, -0.453); force (-13, -10, 0)
H18: at (0.472, 2.783, -0.909); force (0, -2, 2)
H19: at (-1.695, 1.808, -1.640); force (-9, 22, 22)
H20: at (-3.574, 0.810, -0.664); force (17, -64, 33)
H21: at (-1.608, -0.637, 1.216); force (325, 823, 369)
H22: at (-3.690, -1.161, 2.755); force (-11, 17, 26)
H23: at (-3.957, -1.941, -0.315); force (2061, 505, 1135)
H24: at (-0.285, -1.405, -0.406); force (34, -9, -29)
H25: at (2.085, -1.772, 0.054); force (10, -13, 1)

CO[C@@](O)(CNC(C)=O)C1CCC1

Energy above the relaxed shape: 1287 meV

C1: at (0.075, 2.870, 1.584); force (2, 12, 31)
O2: at (-0.183, 2.360, 0.288); force (-71, -54, -21)
C3: at (-0.051, 0.955, 0.145); force (221, -18, 35)
O4: at (1.086, 0.469, 0.791); force (-73, 115, -286)
C5: at (-1.329, 0.309, 0.703); force (-103, 255, 5)
N6: at (-1.307, -1.140, 0.731); force (956, -154, 1490)
C7: at (-0.694, -1.817, 1.724); force (2572, 3253, 4078)
C8: at (-0.739, -3.318, 1.643); force (307, 411, 429)
O9: at (0.003, -1.122, 2.823); force (-3740, -3514, -6028)
C10: at (0.093, 0.739, -1.347); force (-7, 19, -40)
C11: at (0.377, -0.679, -1.894); force (-17, 6, 18)
C12: at (1.313, -0.031, -2.939); force (36, -4, 7)
C13: at (1.398, 1.209, -2.021); force (-9, 7, 7)
H14: at (1.099, 2.665, 1.890); force (2, -13, 2)
H15: at (-0.078, 3.943, 1.519); force (-6, 8, -10)
H16: at (-0.607, 2.465, 2.336); force (12, -11, 2)
H17: at (0.826, 0.052, 1.627); force (-54, -177, 344)
H18: at (-1.487, 0.653, 1.724); force (36, -73, 11)
H19: at (-2.171, 0.634, 0.097); force (-5, -27, -30)
H20: at (-1.679, -1.655, -0.045); force (-12, -125, -29)
H21: at (0.258, -3.678, 1.390); force (-2, 0, 27)
H22: at (-0.995, -3.710, 2.624); force (19, -10, -4)
H23: at (-1.449, -3.684, 0.905); force (-29, 123, -26)
H24: at (-0.770, 1.185, -1.844); force (-5, 1, -9)
H25: at (0.945, -1.255, -1.165); force (15, -3, 3)
H26: at (-0.462, -1.270, -2.261); force (-11, -10, -13)
H27: at (0.780, 0.194, -3.861); force (-12, -2, -6)
H28: at (2.237, -0.551, -3.179); force (-16, -1, 7)
H29: at (2.229, 1.129, -1.322); force (-5, -5, 1)
H30: at (1.398, 2.193, -2.481); force (-4, -7, 3)

OCC/C(O)=C\c1ccncc1

Energy above the relaxed shape: 3182 meV

O1: at (-2.079, 3.289, 0.809); force (4805, -2291, -4528)
C2: at (-2.150, 1.874, 0.693); force (1396, 1908, -8161)
C3: at (-0.815, 1.436, -0.283); force (-3632, -2979, 3355)
C4: at (0.324, 1.322, 0.628); force (1827, -1719, -2370)
O5: at (0.692, 2.410, 1.274); force (-593, 2037, 1449)
C6: at (1.156, 0.242, 0.663); force (1060, -651, 296)
C7: at (1.177, -1.075, -0.075); force (-3033, 1843, -2858)
C8: at (1.405, -2.246, 0.564); force (2413, 2698, 4272)
C9: at (1.384, -3.412, -0.031); force (-2104, 756, -7120)
N10: at (1.032, -3.476, -1.367); force (-874, -608, -599)
C11: at (0.591, -2.370, -2.097); force (2150, -2980, 3936)
C12: at (0.679, -1.216, -1.479); force (656, 6574, 3204)
H13: at (-2.575, 3.527, 1.466); force (-4476, 2389, 5825)
H14: at (-2.940, 1.715, -0.089); force (65, -568, 1507)
H15: at (-2.117, 1.288, 1.499); force (-293, -1827, 3455)
H16: at (-1.049, 0.343, -0.521); force (22, 1576, -163)
H17: at (-0.849, 2.026, -1.151); force (518, 990, -855)
H18: at (-0.091, 3.004, 1.333); force (784, -351, -128)
H19: at (2.019, 0.327, 1.350); force (-662, 61, -202)
H20: at (1.889, -2.168, 1.554); force (-757, -140, -154)
H21: at (1.582, -4.321, 0.307); force (1086, -3469, 1987)
H22: at (0.302, -2.390, -3.073); force (-671, -977, -2504)
H23: at (0.450, -0.168, -1.936); force (315, -2270, 360)

COC(=O)CO[SiH2]O

Energy above the relaxed shape: 444 meV

C1: at (2.184, -1.524, 1.119); force (161, -143, 0)
O2: at (1.307, -0.427, 1.416); force (-612, -74, -787)
C3: at (0.338, -0.229, 0.524); force (-422, -3163, -4188)
O4: at (0.157, -0.975, -0.559); force (1017, 3533, 5280)
C5: at (-0.496, 0.979, 0.891); force (-137, -225, -331)
O6: at (-1.659, 1.081, 0.133); force (14, 50, 122)
Si7: at (-1.720, 1.144, -1.510); force (23, -120, -131)
O8: at (-2.030, -0.285, -2.219); force (-120, 125, -30)
H9: at (1.620, -2.450, 1.073); force (-24, 25, -7)
H10: at (2.682, -1.357, 0.168); force (-36, 17, 14)
H11: at (2.900, -1.548, 1.931); force (-10, 15, -1)
H12: at (-0.763, 0.905, 1.945); force (29, -39, -8)
H13: at (0.147, 1.857, 0.776); force (40, -7, -15)
H14: at (-2.857, 2.003, -1.850); force (7, 2, 17)
H15: at (-0.433, 1.720, -1.952); force (-4, 14, 12)
H16: at (-1.392, -0.962, -1.984); force (74, -12, 54)

C[S@@](=O)CC(=O)CC(=O)O

Energy above the relaxed shape: 1668 meV

C1: at (2.553, 1.105, 0.307); force (1671, 1891, 447)
S2: at (1.004, 1.577, 1.015); force (496, -312, 170)
O3: at (0.270, 2.166, -0.105); force (-835, 936, -806)
C4: at (0.318, -0.043, 1.202); force (3294, -3117, -100)
C5: at (0.220, -0.860, -0.138); force (-1885, 1861, 642)
O6: at (1.086, -1.586, -0.474); force (1837, -1434, -436)
C7: at (-0.990, -0.581, -1.022); force (310, 1570, 2166)
C8: at (-2.320, -0.973, -0.314); force (4283, 4972, -16704)
O9: at (-2.436, -1.211, 0.721); force (-2516, -4119, 16086)
O10: at (-3.265, -0.796, -1.262); force (-2908, -873, 1609)
H11: at (3.216, 0.611, 0.994); force (54, -315, 581)
H12: at (3.064, 2.072, 0.048); force (-611, -738, 235)
H13: at (2.502, 0.536, -0.575); force (-589, -749, -1067)
H14: at (1.065, -0.679, 1.870); force (-1529, 1386, -1140)
H15: at (-0.596, 0.031, 1.675); force (-1936, 256, 988)
H16: at (-0.876, -0.984, -1.984); force (87, -753, -1111)
H17: at (-0.947, 0.544, -1.104); force (-456, -913, -19)
H18: at (-4.107, -0.987, -0.724); force (1236, 451, -1544)